# Conformers, computed (gas phase, atoms numbered as in the SMILES, hydrogens last, ±0.1 kcal/mol)

## CC/C=C/S

conformer	shape	energy above the lowest (kcal/mol)
1	C1-C2-C3-C4 -118°; C3-C4-S5-H13 0°	0.00
2	C1-C2-C3-C4 -117°; C3-C4-S5-H13 179°	0.31
3	C1-C2-C3-C4 0°; C3-C4-S5-H13 -180°	0.44

## CC/C=C\S

conformer	shape	energy above the lowest (kcal/mol)
1	C1-C2-C3-C4 -113°; C3-C4-S5-H13 180°	0.00
2	C1-C2-C3-C4 -91°; C3-C4-S5-H13 9°	0.50
3	C1-C2-C3-C4 -1°; C3-C4-S5-H13 179°	2.91

## C#CC[P@H]CC=C

conformer	shape	energy above the lowest (kcal/mol)
1	C2-C3-P4-C5 50°; C3-P4-C5-C6 74°; P4-C5-C6-C7 -106°	0.00
2	C2-C3-P4-C5 165°; C3-P4-C5-C6 -56°; P4-C5-C6-C7 109°	1.15
3	C2-C3-P4-C5 -63°; C3-P4-C5-C6 -46°; P4-C5-C6-C7 -105°	1.31
4	C2-C3-P4-C5 50°; C3-P4-C5-C6 -159°; P4-C5-C6-C7 -105°	1.34
5	C2-C3-P4-C5 -71°; C3-P4-C5-C6 -173°; P4-C5-C6-C7 112°	1.75

## NS(=O)(=O)c1ncnc2c(NO)cncc12

conformer	shape	energy above the lowest (kcal/mol)
1	H17-N1-S2-O3 -179°; N1-S2-C5-N6 -2°; C9-C10-N11-O12 -152°; C10-N11-O12-H21 -124°	0.00
2	H17-N1-S2-O3 3°; N1-S2-C5-N6 109°; C9-C10-N11-O12 -153°; C10-N11-O12-H21 -123°	3.43

## CC(=O)c1cc(NC[C@H]2CCN[C@@H](S(=O)(=O)CO)S2)ccn1

conformer	shape	energy above the lowest (kcal/mol)
1	C1-C2-C4-C5 -180°; C5-C6-N7-C8 -167°; C6-N7-C8-C9 179°; N7-C8-C9-C10 175°; N12-C13-S14-O15 44°; C8 on C9 equatorial; S14 on C13 equatorial	0.00
2	C1-C2-C4-C5 -178°; C5-C6-N7-C8 -19°; C6-N7-C8-C9 -65°; N7-C8-C9-C10 177°; N12-C13-S14-O15 -52°; C8 on C9 equatorial; S14 on C13 equatorial	2.21
3	C1-C2-C4-C5 -178°; C5-C6-N7-C8 15°; C6-N7-C8-C9 178°; N7-C8-C9-C10 175°; N12-C13-S14-O15 42°; C8 on C9 equatorial; S14 on C13 equatorial	3.00
4	C1-C2-C4-C5 -179°; C5-C6-N7-C8 -166°; C6-N7-C8-C9 178°; N7-C8-C9-C10 175°; N12-C13-S14-O15 -82°; C8 on C9 equatorial; S14 on C13 equatorial	3.31
5	C1-C2-C4-C5 180°; C5-C6-N7-C8 168°; C6-N7-C8-C9 178°; N7-C8-C9-C10 -60°; N12-C13-S14-O15 -176°; C8 on C9 equatorial; S14 on C13 equatorial; hydrogen bond O18-H···O16 2.28 Å	3.59

## NC(=O)[C@H]1C[C@H]1OC(F)(F)F

conformer	shape	energy above the lowest (kcal/mol)
1	H12-N1-C2-O3 -12°; N1-C2-C4-C5 167°; C5-C6-O7-C8 160°; C6-O7-C8-F9 -61°	0.00
2	H12-N1-C2-O3 -11°; N1-C2-C4-C5 179°; C5-C6-O7-C8 -84°; C6-O7-C8-F9 -57°	0.72
3	H12-N1-C2-O3 160°; N1-C2-C4-C5 -50°; C5-C6-O7-C8 -85°; C6-O7-C8-F9 64°; hydrogen bond N1-H···O7 2.06 Å	0.78
4	H12-N1-C2-O3 11°; N1-C2-C4-C5 -35°; C5-C6-O7-C8 165°; C6-O7-C8-F9 -178°; hydrogen bond N1-H···O7 2.18 Å	0.78